# Conformers, calculated (gas phase, atoms numbered as in the SMILES, hydrogens last, from a machine-learned potential, ±0.4 kJ/mol)

## C[S@](=O)[C@H]1C[C@@H]1/C=C/C(F)(F)F

conformer	shape	energy above the lowest (kJ/mol)
1	C1-S2-C4-C5 79°; C5-C6-C7-C8 18°; C7-C8-C9-F10 -120°	0.0
2	C1-S2-C4-C5 79°; C5-C6-C7-C8 -90°; C7-C8-C9-F10 1°	1.4
3	C1-S2-C4-C5 -161°; C5-C6-C7-C8 -36°; C7-C8-C9-F10 121°	9.2

## C[S@](=O)[C@H]1C[C@@H]1/C=C/CC#N

conformer	shape	energy above the lowest (kJ/mol)
1	C1-S2-C4-C5 81°; C5-C6-C7-C8 147°; C7-C8-C9-C10 0°	0.0
2	C1-S2-C4-C5 78°; C5-C6-C7-C8 20°; C7-C8-C9-C10 121°	7.4
3	C1-S2-C4-C5 79°; C5-C6-C7-C8 -93°; C7-C8-C9-C10 -121°	8.7
4	C1-S2-C4-C5 79°; C5-C6-C7-C8 19°; C7-C8-C9-C10 -124°	9.6
5	C1-S2-C4-C5 79°; C5-C6-C7-C8 -89°; C7-C8-C9-C10 125°	10.6

## C[S@](=O)[C@@H]1C[C@H]1/C=C/CC#N

conformer	shape	energy above the lowest (kJ/mol)
1	C1-S2-C4-C5 146°; C5-C6-C7-C8 -148°; C7-C8-C9-C10 2°	0.0
2	C1-S2-C4-C5 147°; C5-C6-C7-C8 -150°; C7-C8-C9-C10 119°	3.9
3	C1-S2-C4-C5 147°; C5-C6-C7-C8 -21°; C7-C8-C9-C10 -2°	5.3
4	C1-S2-C4-C5 147°; C5-C6-C7-C8 -17°; C7-C8-C9-C10 -119°	8.0
5	C1-S2-C4-C5 -93°; C5-C6-C7-C8 -147°; C7-C8-C9-C10 -121°	11.6

## C[S@](=O)[C@H]1C[C@@H]1/C=C\Cl

conformer	shape	energy above the lowest (kJ/mol)
1	C1-S2-C4-C5 -154°; C5-C6-C7-C8 157°	0.0
2	C1-S2-C4-C5 79°; C5-C6-C7-C8 -36°	3.8
3	C1-S2-C4-C5 79°; C5-C6-C7-C8 74°	5.5
4	C1-S2-C4-C5 -159°; C5-C6-C7-C8 -37°	11.8

## C[S@](=O)[C@@H]1C[C@H]1/C=C/Cl

conformer	shape	energy above the lowest (kJ/mol)
1	C1-S2-C4-C5 148°; C5-C6-C7-C8 -148°	0.0
2	C1-S2-C4-C5 148°; C5-C6-C7-C8 95°	5.2
3	C1-S2-C4-C5 -94°; C5-C6-C7-C8 -26°	10.1
4	C1-S2-C4-C5 -89°; C5-C6-C7-C8 104°	10.6

## C[S@](=O)[C@H]1C[C@@H]1/C=C\S

conformer	shape	energy above the lowest (kJ/mol)
1	C1-S2-C4-C5 83°; C5-C6-C7-C8 -137°; C7-C8-S9-H19 -5°	0.0
2	C1-S2-C4-C5 -155°; C5-C6-C7-C8 167°; C7-C8-S9-H19 -175°	2.2
3	C1-S2-C4-C5 78°; C5-C6-C7-C8 55°; C7-C8-S9-H19 -180°	3.6
4	C1-S2-C4-C5 -157°; C5-C6-C7-C8 168°; C7-C8-S9-H19 2°	6.4
5	C1-S2-C4-C5 -158°; C5-C6-C7-C8 78°; C7-C8-S9-H19 -5°	8.5